Torsional profiles, computed (gas phase, the rest relaxed at each angle, atoms numbered as in the SMILES, hydrogens last, from a machine-learned potential, ±0.004 eV):

COC1C=CNC=C1:

| C1-O2-C3-C4 angle (degrees) | energy (eV) |
| --- | --- |
| -165 | 0.057 |
| -150 | 0.074 |
| -135 | 0.102 |
| -120 | 0.115 |
| -105 | 0.103 |
| -90 | 0.076 |
| -75 | 0.018 |
| -60 | 0.000 |
| -45 | 0.030 |
| -30 | 0.099 |
| -15 | 0.174 |
| 0 | 0.214 |
| 15 | 0.174 |
| 30 | 0.099 |
| 45 | 0.030 |
| 60 | 0.000 |
| 75 | 0.018 |
| 90 | 0.076 |
| 105 | 0.103 |
| 120 | 0.115 |
| 135 | 0.102 |
| 150 | 0.074 |
| 165 | 0.057 |
| 180 | 0.067 |

CC(=O)O:

| C1-C2-O4-H8 angle (degrees) | energy (eV) |
| --- | --- |
| -165 | 0.028 |
| -150 | 0.112 |
| -135 | 0.239 |
| -120 | 0.381 |
| -105 | 0.496 |
| -90 | 0.548 |
| -75 | 0.525 |
| -60 | 0.452 |
| -45 | 0.366 |
| -30 | 0.290 |
| -15 | 0.240 |
| 0 | 0.223 |
| 15 | 0.240 |
| 30 | 0.290 |
| 45 | 0.366 |
| 60 | 0.452 |
| 75 | 0.525 |
| 90 | 0.548 |
| 105 | 0.496 |
| 120 | 0.381 |
| 135 | 0.239 |
| 150 | 0.112 |
| 165 | 0.028 |
| 180 | 0.000 |

C=C[C@@H](O)Br:

| C1-C2-C3-O4 angle (degrees) | energy (eV) |
| --- | --- |
| -165 | 0.105 |
| -150 | 0.074 |
| -135 | 0.056 |
| -120 | 0.054 |
| -105 | 0.069 |
| -90 | 0.096 |
| -75 | 0.129 |
| -60 | 0.151 |
| -45 | 0.140 |
| -30 | 0.089 |
| -15 | 0.033 |
| 0 | 0.000 |
| 15 | 0.002 |
| 30 | 0.038 |
| 45 | 0.091 |
| 60 | 0.127 |
| 75 | 0.120 |
| 90 | 0.084 |
| 105 | 0.048 |
| 120 | 0.032 |
| 135 | 0.042 |
| 150 | 0.076 |
| 165 | 0.117 |
| 180 | 0.129 |